**Enthalpies of homolysis, computed (gas phase, 298.15 K, ±0.02 eV)**

**C#Cc1c[nH]c(C(=O)OC)n1**

bond	radicals formed	enthalpy of homolysis (eV)
C-C	[C]#C + COC(=O)c1n[c]c[nH]1	6.237
C-H	[C]#Cc1c[nH]c(C(=O)OC)n1 + [H]	5.628
C-H	C#Cc1[c][nH]c(C(=O)OC)n1 + [H]	5.258
C-C	C#Cc1c[nH][c]n1 + CO[C]=O	4.855
C-O	C#Cc1c[nH]c([C]=O)n1 + C[O]	4.416
C-H	C#Cc1c[nH]c(C(=O)O[CH2])n1 + [H]	4.315
N-H	C#CC1=C[N]C(C(=O)OC)=N1 + [H]	4.299
C-O	C#Cc1c[nH]c(C([O])=O)n1 + [CH3]	3.921

**C#Cc1c[nH]c(C)n1**

bond	radicals formed	enthalpy of homolysis (eV)
C-C	[C]#C + Cc1n[c]c[nH]1	6.264
C-H	[C]#Cc1c[nH]c(C)n1 + [H]	5.533
C-H	C#Cc1[c][nH]c(C)n1 + [H]	5.240
C-C	C#Cc1c[nH][c]n1 + [CH3]	4.786
N-H	C#CC1=C[N]C(C)=N1 + [H]	3.936
C-H	C#Cc1c[nH]c([CH2])n1 + [H]	3.917

**C#Cc1c[nH]c(C2CC2)n1**

bond	radicals formed	enthalpy of homolysis (eV)
C-C	[C]#C + [c]1c[nH]c(C2CC2)n1	6.263
C-H	[C]#Cc1c[nH]c(C2CC2)n1 + [H]	5.511
C-H	C#Cc1[c][nH]c(C2CC2)n1 + [H]	5.249
C-C	C#Cc1c[nH][c]n1 + [CH]1CC1	5.210
C-H	C#Cc1c[nH]c(C2[CH]C2)n1 + [H]	4.721
C-H	C#Cc1c[nH]c([C]2CC2)n1 + [H]	4.349
N-H	C#CC1=C[N]C(C2CC2)=N1 + [H]	3.833

**C#Cc1c[nH]c(CC)n1**

bond	radicals formed	enthalpy of homolysis (eV)
C-C	[C]#C + CCc1n[c]c[nH]1	6.256
C-H	[C]#Cc1c[nH]c(CC)n1 + [H]	5.533
C-H	C#Cc1[c][nH]c(CC)n1 + [H]	5.242
C-C	C#Cc1c[nH][c]n1 + [CH2]C	4.727
C-H	C#Cc1c[nH]c(C[CH2])n1 + [H]	4.387
N-H	C#CC1=C[N]C(CC)=N1 + [H]	3.935
C-H	C#Cc1c[nH]c([CH]C)n1 + [H]	3.769
C-C	C#Cc1c[nH]c([CH2])n1 + [CH3]	3.379

**C#Cc1c[nH]c(CN)n1**

bond	radicals formed	enthalpy of homolysis (eV)
C-C	[C]#C + NCc1n[c]c[nH]1	6.265
C-H	[C]#Cc1c[nH]c(CN)n1 + [H]	5.514
C-H	C#Cc1[c][nH]c(CN)n1 + [H]	5.243
C-C	C#Cc1c[nH][c]n1 + [CH2]N	4.519
N-H	C#Cc1c[nH]c(C[NH])n1 + [H]	4.331
N-H	C#CC1=C[N]C(CN)=N1 + [H]	4.027
C-H	C#Cc1c[nH]c([CH]N)n1 + [H]	3.681
C-N	C#Cc1c[nH]c([CH2])n1 + [NH2]	3.283

**C#Cc1c[nH]c(CO)n1**

bond	radicals formed	enthalpy of homolysis (eV)
C-C	[C]#C + OCc1n[c]c[nH]1	6.263
C-H	[C]#Cc1c[nH]c(CO)n1 + [H]	5.531
C-H	C#Cc1[c][nH]c(CO)n1 + [H]	5.249
C-C	C#Cc1c[nH][c]n1 + [CH2]O	4.618
O-H	C#Cc1c[nH]c(C[O])n1 + [H]	4.550
N-H	C#CC1=C[N]C(CO)=N1 + [H]	3.950
C-H	C#Cc1c[nH]c([CH]O)n1 + [H]	3.678
C-O	C#Cc1c[nH]c([CH2])n1 + [OH]	3.567

**C#Cc1c[nH]c(F)n1**

bond	radicals formed	enthalpy of homolysis (eV)
C-C	[C]#C + Fc1n[c]c[nH]1	6.272
C-F	C#Cc1c[nH][c]n1 + [F]	5.600
C-H	[C]#Cc1c[nH]c(F)n1 + [H]	5.590
C-H	C#Cc1[c][nH]c(F)n1 + [H]	5.274
N-H	C#CC1=C[N]C(F)=N1 + [H]	3.796

**C#Cc1c[nH]c(O)n1**

bond	radicals formed	enthalpy of homolysis (eV)
C-C	[C]#C + Oc1n[c]c[nH]1	6.287
C-H	[C]#Cc1c[nH]c(O)n1 + [H]	5.499
C-H	C#Cc1[c][nH]c(O)n1 + [H]	5.270
C-O	C#Cc1c[nH][c]n1 + [OH]	5.188
N-H	C#CC1=C[N]C(O)=N1 + [H]	3.714
O-H	C#Cc1c[nH]c([O])n1 + [H]	3.428